Isomers (computed, gas phase, 298.15 K)

**C7H14OS (±0.19 kcal/mol)**

{"isomer": "CC(C)(C)/C=C\\OCS", "relative_enthalpy_kcal_per_mol": 2.1}
{"isomer": "CC(C)(C)/C=C/OCS", "relative_enthalpy_kcal_per_mol": 0.0}

**C7H10O (±0.18 kcal/mol)**

{"isomer": "CC#C/C=C(\\C)OC", "relative_enthalpy_kcal_per_mol": 0.0}
{"isomer": "CC#C/C=C(/C)OC", "relative_enthalpy_kcal_per_mol": 2.7}

**C7H14N2O5S (±0.2 kcal/mol)**

{"isomer": "C[C@H]1N[C@H](O)C[C@H]([N+](=O)[O-])[C@@H]1S(C)(=O)=O", "relative_enthalpy_kcal_per_mol": 2.3}
{"isomer": "C[C@H]1N[C@H](O)C[C@H]([N+](=O)[O-])[C@H]1S(C)(=O)=O", "relative_enthalpy_kcal_per_mol": 1.5}
{"isomer": "C[C@H]1N[C@H](O)C[C@@H]([N+](=O)[O-])[C@H]1S(C)(=O)=O", "relative_enthalpy_kcal_per_mol": 0.0}
{"isomer": "C[C@H]1N[C@@H](O)C[C@H]([N+](=O)[O-])[C@H]1S(C)(=O)=O", "relative_enthalpy_kcal_per_mol": 0.1}

**C13H10F3N (±0.3 kcal/mol)**

{"isomer": "N#Cc1ccc(/C=C(\\C2CC2)C(F)(F)F)cc1", "relative_enthalpy_kcal_per_mol": 0.0}
{"isomer": "N#Cc1ccc(/C=C(/C2CC2)C(F)(F)F)cc1", "relative_enthalpy_kcal_per_mol": 2.5}

**C5H11N3O2 (±0.2 kcal/mol)**

{"isomer": "CN(C)C/N=C/C[N+](=O)[O-]", "relative_enthalpy_kcal_per_mol": 0.0}
{"isomer": "CN(C)C/N=C\\C[N+](=O)[O-]", "relative_enthalpy_kcal_per_mol": 3.2}

**C8H18N2OS2 (±0.6 kcal/mol)**

{"isomer": "CC[C@H]1[C@H](O)[C@@H](NN)SC[C@@H]1SC", "relative_enthalpy_kcal_per_mol": 0.3}
{"isomer": "CCO[C@]1(S)CCN[C@@H](N(C)C)S1", "relative_enthalpy_kcal_per_mol": 0.0}